Computed positions (nm), relaxed molecules. Atoms in the order of the SMILES, hydrogens last

C#CC[C@H](O)CC(=O)CCC(=O)O

25
C#CC[C@H](O)CC(=O)CCC(=O)O
C -0.3625 0.0768 0.1799
C -0.3436 0.0297 0.0705
C -0.3162 -0.0258 -0.0616
C -0.1729 -0.0007 -0.1071
O -0.1639 -0.0549 -0.2376
C -0.0719 -0.0645 -0.0136
C 0.0704 -0.0453 -0.0587
O 0.0987 0.0139 -0.1611
C 0.1788 -0.1066 0.0275
C 0.3053 -0.0231 0.0251
C 0.2806 0.1114 0.0876
O 0.1752 0.1481 0.1327
O 0.3910 0.1881 0.0882
H -0.3805 0.1183 0.2759
H -0.3344 -0.1334 -0.0616
H -0.3835 0.0180 -0.1352
H -0.1549 0.1072 -0.1097
H -0.0765 -0.0308 -0.2701
H -0.0908 -0.1721 -0.0049
H -0.0804 -0.0225 0.0870
H 0.1421 -0.1194 0.1292
H 0.1989 -0.2061 -0.0130
H 0.3868 -0.0715 0.0789
H 0.3392 -0.0066 -0.0770
H 0.3658 0.2720 0.1286

Angles: C1–C2–C3 178°, C2–C3–C4 113°, C3–C4–O5 106°, C3–C4–C6 112°, O5–C4–C6 111°, C4–C6–C7 113°, C6–C7–O8 122°, C6–C7–C9 117°, O8–C7–C9 121°, C7–C9–C10 111°, C9–C10–C11 110°, C10–C11–O12 125°, C10–C11–O13 112°, O12–C11–O13 123°

C4 [C@H]: H17, O5, C6 anticlockwise seen from C3

N[C@](O)(CBr)c1ccc(F)cc1

21
N[C@](O)(CBr)c1ccc(F)cc1
N 0.2024 0.0987 -0.0443
C 0.0621 0.1171 -0.0174
O -0.0046 0.2001 -0.1112
C 0.0450 0.1735 0.1235
Br 0.1224 0.3523 0.1393
C -0.0089 -0.0172 -0.0192
C -0.1402 -0.0277 -0.0647
C -0.2067 -0.1496 -0.0614
C -0.1402 -0.2600 -0.0114
F -0.2039 -0.3781 -0.0078
C -0.0100 -0.2530 0.0350
C 0.0553 -0.1305 0.0308
H 0.2141 0.0654 -0.1391
H 0.2517 0.1867 -0.0354
H 0.0282 0.2898 -0.0982
H -0.0602 0.1847 0.1473
H 0.0958 0.1120 0.1969
H -0.1897 0.0597 -0.1041
H -0.3082 -0.1598 -0.0969
H 0.0382 -0.3417 0.0730
H 0.1573 -0.1223 0.0654

Angles: N1–C2–O3 114°, N1–C2–C4 109°, N1–C2–C6 110°, O3–C2–C4 110°, O3–C2–C6 107°, C4–C2–C6 107°, C2–C4–Br5 112°, C2–C6–C7 121°, C2–C6–C12 120°, C7–C6–C12 119°, C6–C7–C8 121°, C7–C8–C9 119°, C8–C9–F10 119°, C8–C9–C11 122°, F10–C9–C11 119°, C9–C11–C12 118°, C6–C12–C11 121°

FC(F)/C=C/c1cccc(Cc2ccccc2)c1

32
FC(F)/C=C/c1cccc(Cc2ccccc2)c1
F 0.3038 -0.0738 0.3994
C 0.2390 -0.1770 0.3382
F 0.3353 -0.2507 0.2763
C 0.1414 -0.1253 0.2393
C 0.0121 -0.1578 0.2467
C -0.0942 -0.1142 0.1556
C -0.2173 -0.1802 0.1592
C -0.3193 -0.1434 0.0725
C -0.2998 -0.0394 -0.0175
C -0.1783 0.0292 -0.0216
C -0.1592 0.1460 -0.1158
C -0.0230 0.1499 -0.1799
C 0.0671 0.2521 -0.1514
C 0.1937 0.2538 -0.2096
C 0.2315 0.1528 -0.2970
C 0.1420 0.0500 -0.3262
C 0.0161 0.0486 -0.2678
C -0.0764 -0.0094 0.0649
H 0.1934 -0.2389 0.4154
H 0.1820 -0.0620 0.1615
H -0.0195 -0.2244 0.3265
H -0.2321 -0.2611 0.2294
H -0.4139 -0.1957 0.0750
H -0.3794 -0.0106 -0.0849
H -0.1753 0.2389 -0.0608
H -0.2363 0.1417 -0.1929
H 0.0381 0.3310 -0.0833
H 0.2624 0.3340 -0.1864
H 0.3295 0.1538 -0.3424
H 0.1707 -0.0290 -0.3941
H -0.0527 -0.0321 -0.2899
H 0.0179 0.0435 0.0615

Angles: F1–C2–F3 106°, F1–C2–C4 110°, F3–C2–C4 111°, C2–C4–C5 121°, C4–C5–C6 127°, C5–C6–C7 119°, C5–C6–C18 122°, C7–C6–C18 119°, C6–C7–C8 120°, C7–C8–C9 120°, C8–C9–C10 121°, C9–C10–C11 121°, C9–C10–C18 119°, C11–C10–C18 121°, C10–C11–C12 114°, C11–C12–C13 121°, C11–C12–C17 120°, C13–C12–C17 119°, C12–C13–C14 121°, C13–C14–C15 120°, C14–C15–C16 120°, C15–C16–C17 120°, C12–C17–C16 121°, C6–C18–C10 121°

C4=C5 E: C2 and C6 on opposite sides

C#C[C@@H]1C=C[C@H](F)C=C1

16
C#C[C@@H]1C=C[C@H](F)C=C1
C -0.0030 0.2473 0.2168
C 0.0140 0.1824 0.1168
C 0.0344 0.1027 -0.0050
C -0.0975 0.0586 -0.0622
C -0.1237 -0.0670 -0.0973
C -0.0251 -0.1780 -0.0831
F -0.0854 -0.2819 -0.0105
C 0.1002 -0.1380 -0.0132
C 0.1272 -0.0126 0.0222
H -0.0182 0.3039 0.3052
H 0.0827 0.1687 -0.0781
H -0.1726 0.1355 -0.0744
H -0.2202 -0.0937 -0.1381
H -0.0023 -0.2215 -0.1808
H 0.1703 -0.2175 0.0085
H 0.2196 0.0112 0.0731

Angles: C1–C2–C3 180°, C2–C3–C4 111°, C2–C3–C9 111°, C4–C3–C9 113°, C3–C4–C5 123°, C4–C5–C6 123°, C5–C6–F7 108°, C5–C6–C8 114°, F7–C6–C8 109°, C6–C8–C9 123°, C3–C9–C8 123°

C6 [C@H]: H14, F7, C8 anticlockwise seen from C5

O/C=C\C=N\CO

14
O/C=C\C=N\CO
O 0.2124 0.0878 -0.0210
C 0.1653 0.0775 -0.1445
C 0.0447 0.0250 -0.1765
C -0.0443 -0.0259 -0.0752
N -0.0141 -0.0228 0.0499
C -0.1107 -0.0761 0.1433
O -0.1597 0.0245 0.2282
H 0.1424 0.0502 0.0386
H 0.2330 0.1154 -0.2198
H 0.0150 0.0208 -0.2799
H -0.1396 -0.0684 -0.1077
H -0.1979 -0.1173 0.0919
H -0.0620 -0.1554 0.2004
H -0.0846 0.0646 0.2724

Angles: O1–C2–C3 125°, C2–C3–C4 121°, C3–C4–N5 122°, C4–N5–C6 118°, N5–C6–O7 111°

C2=C3 Z: O1 and C4 on the same side
C4=N5 E: C3 and C6 on opposite sides

OB(O)BCOC(F)(F)F

15
OB(O)BCOC(F)(F)F
O -0.0390 -0.0920 0.2571
B -0.0218 -0.1441 0.1320
O 0.0684 -0.2422 0.1017
B -0.1191 -0.0841 0.0065
C -0.0758 0.0342 -0.0849
O 0.0540 0.0857 -0.0484
C 0.0981 0.1866 -0.1237
F 0.0170 0.2933 -0.1199
F 0.2168 0.2236 -0.0792
F 0.1103 0.1533 -0.2529
H 0.0188 -0.1274 0.3249
H 0.1225 -0.2726 0.1748
H -0.2263 -0.1293 -0.0195
H -0.0740 0.0006 -0.1891
H -0.1499 0.1146 -0.0794

Angles: O1–B2–O3 124°, O1–B2–B4 118°, O3–B2–B4 118°, B2–B4–C5 123°, B4–C5–O6 112°, C5–O6–C7 115°, O6–C7–F8 113°, O6–C7–F9 109°, O6–C7–F10 113°, F8–C7–F9 108°, F8–C7–F10 106°, F9–C7–F10 108°

N#C/C=C\c1ccc(C#N)cc1

18
N#C/C=C\c1ccc(C#N)cc1
N 0.1441 0.0145 0.3756
C 0.1948 -0.0056 0.2733
C 0.2612 -0.0309 0.1496
C 0.2034 -0.0339 0.0282
C 0.0641 -0.0131 -0.0112
C 0.0348 -0.0229 -0.1478
C -0.0939 -0.0045 -0.1952
C -0.1966 0.0244 -0.1052
C -0.3303 0.0439 -0.1533
N -0.4382 0.0597 -0.1924
C -0.1691 0.0342 0.0313
C -0.0401 0.0156 0.0779
H 0.3673 -0.0491 0.1577
H 0.2704 -0.0549 -0.0543
H 0.1144 -0.0452 -0.2175
H -0.1155 -0.0122 -0.3008
H -0.2492 0.0564 0.1004
H -0.0217 0.0237 0.1839

Angles: N1–C2–C3 178°, C2–C3–C4 126°, C3–C4–C5 130°, C4–C5–C6 117°, C4–C5–C12 124°, C6–C5–C12 119°, C5–C6–C7 121°, C6–C7–C8 119°, C7–C8–C9 120°, C7–C8–C11 120°, C9–C8–C11 120°, C8–C9–N10 180°, C8–C11–C12 120°, C5–C12–C11 120°

C3=C4 Z: C2 and C5 on the same side

O[C@H](Cc1ccc(Cl)cc1)[C@H](O)C1CC1

30
O[C@H](Cc1ccc(Cl)cc1)[C@H](O)C1CC1
O 0.3012 -0.0276 -0.0145
C 0.1605 -0.0255 -0.0285
C 0.1196 0.0649 -0.1453
C -0.0280 0.0599 -0.1732
C -0.1128 0.1620 -0.1309
C -0.2501 0.1553 -0.1522
C -0.3030 0.0444 -0.2165
Cl -0.4739 0.0345 -0.2433
C -0.2210 -0.0588 -0.2602
C -0.0841 -0.0501 -0.2382
C 0.0953 0.0161 0.1027
O 0.1492 0.1451 0.1330
C 0.1209 -0.0818 0.2130
C 0.0313 -0.0775 0.3340
C 0.0206 -0.1910 0.2357
H 0.3248 0.0557 0.0274
H 0.1301 -0.1281 -0.0502
H 0.1502 0.1670 -0.1223
H 0.1760 0.0320 -0.2326
H -0.0710 0.2479 -0.0799
H -0.3154 0.2348 -0.1195
H -0.2640 -0.1440 -0.3107
H -0.0199 -0.1302 -0.2727
H -0.0130 0.0242 0.0876
H 0.1341 0.1611 0.2265
H 0.2250 -0.1065 0.2292
H 0.0748 -0.0980 0.4305
H -0.0488 -0.0049 0.3343
H 0.0572 -0.2879 0.2658
H -0.0662 -0.1930 0.1713

Angles: O1–C2–C3 110°, O1–C2–C11 110°, C3–C2–C11 112°, C2–C3–C4 113°, C3–C4–C5 121°, C3–C4–C10 120°, C5–C4–C10 118°, C4–C5–C6 121°, C5–C6–C7 119°, C6–C7–Cl8 120°, C6–C7–C9 121°, Cl8–C7–C9 119°, C7–C9–C10 119°, C4–C10–C9 121°, C2–C11–O12 106°, C2–C11–C13 113°, O12–C11–C13 112°, C11–C13–C14 118°, C11–C13–C15 118°, C14–C13–C15 60°, C13–C14–C15 60°, C13–C15–C14 60°

C2 [C@H]: H17, C3, C11 anticlockwise seen from O1
C11 [C@H]: H24, O12, C13 anticlockwise seen from C2